Proton affinities of CC(=O)OC(CCS)CC(F)(F)F (computed, isolated molecules, 298.15 K, from a machine-learned potential, ±0.6 kcal/mol)

{"ion_formed": "CC(=[OH+])OC(CCS)CC(F)(F)F", "atom": "O", "proton_affinity_kcal_per_mol": 197.9}
{"ion_formed": "CC(=O)OC(CC[SH2+])CC(F)(F)F", "atom": "S", "proton_affinity_kcal_per_mol": 190.4}
{"ion_formed": "CC(=O)[OH+]C(CCS)CC(F)(F)F", "atom": "O", "proton_affinity_kcal_per_mol": 189.0}